Conformers (calculated, isolated molecules, atoms numbered as in the SMILES, hydrogens last, machine-learned potential, ±0.1 kcal/mol)

N[C@H]1CCCO[C@@H]1CNc1ccc2ccccc2c1:

conformer	shape	ΔE (kcal/mol)
1	H20-N1-C2-C3 45°; O6-C7-C8-N9 55°; C7-C8-N9-C10 -176°; C8-N9-C10-C11 165°; N1 on C2 equatorial; C8 on C7 equatorial	0.00
2	H20-N1-C2-C3 -66°; O6-C7-C8-N9 62°; C7-C8-N9-C10 70°; C8-N9-C10-C11 -159°; N1 on C2 equatorial; C8 on C7 equatorial	0.63
3	H20-N1-C2-C3 43°; O6-C7-C8-N9 -62°; C7-C8-N9-C10 176°; C8-N9-C10-C11 25°; N1 on C2 equatorial; C8 on C7 equatorial	0.95
4	H20-N1-C2-C3 46°; O6-C7-C8-N9 56°; C7-C8-N9-C10 -175°; C8-N9-C10-C11 -26°; N1 on C2 equatorial; C8 on C7 equatorial	1.38
5	H20-N1-C2-C3 175°; O6-C7-C8-N9 57°; C7-C8-N9-C10 -175°; C8-N9-C10-C11 -24°; N1 on C2 equatorial; C8 on C7 equatorial	1.59

O=C(F)Cc1ccc([N+](=O)[O-])cc1:

conformer	shape	ΔE (kcal/mol)
1	O1-C2-C4-C5 3°; C2-C4-C5-C6 -76°; C7-C8-N9-O10 -1°	0.00
2	O1-C2-C4-C5 -108°; C2-C4-C5-C6 -102°; C7-C8-N9-O10 0°	0.29

C[C@H]1C[C@H](OC(F)(F)F)[C@H]2CCCC[C@H]21:

conformer	shape	ΔE (kcal/mol)
1	C3-C4-O5-C6 151°; C4-O5-C6-F7 56°	0.00
2	C3-C4-O5-C6 100°; C4-O5-C6-F7 64°	0.35
3	C3-C4-O5-C6 96°; C4-O5-C6-F7 -176°	0.88
4	C3-C4-O5-C6 161°; C4-O5-C6-F7 -175°	1.32
5	C3-C4-O5-C6 -35°; C4-O5-C6-F7 -170°	3.86

C[C@H]1C[C@H](OC(F)(F)F)[C@H]2CCCC[C@@H]21:

conformer	shape	ΔE (kcal/mol)
1	C3-C4-O5-C6 91°; C4-O5-C6-F7 65°; C4 on C10 equatorial; C2 on C15 equatorial	0.00
2	C3-C4-O5-C6 174°; C4-O5-C6-F7 -166°; C4 on C10 equatorial; C2 on C15 equatorial	1.16
3	C3-C4-O5-C6 -82°; C4-O5-C6-F7 -76°; C4 on C10 equatorial; C2 on C15 equatorial	2.75
4	C3-C4-O5-C6 -36°; C4-O5-C6-F7 -40°; C4 on C10 equatorial; C2 on C15 equatorial	3.64

C[C@H]1C[C@H](OC(F)(F)F)[C@@H]2CCCC[C@@H]21:

conformer	shape	ΔE (kcal/mol)
1	C3-C4-O5-C6 158°; C4-O5-C6-F7 59°; C4 on C10 equatorial; C2 on C15 axial	0.00
2	C3-C4-O5-C6 90°; C4-O5-C6-F7 -56°; C4 on C10 equatorial; C2 on C15 axial	0.27
3	C3-C4-O5-C6 101°; C4-O5-C6-F7 -57°; C4 on C10 axial; C2 on C15 equatorial	1.43
4	C3-C4-O5-C6 110°; C4-O5-C6-F7 -57°	2.63

O=C(NC#Cc1ccnnc1)c1ccon1:

conformer	shape	ΔE (kcal/mol)
1	O1-C2-N3-C4 0°; O1-C2-C12-C13 1°	0.00
2	O1-C2-N3-C4 179°; O1-C2-C12-C13 0°	3.78
3	O1-C2-N3-C4 -178°; O1-C2-C12-C13 3°	3.79
4	O1-C2-N3-C4 177°; O1-C2-C12-C13 -7°	3.93
5	O1-C2-N3-C4 1°; O1-C2-C12-C13 151°	7.03